## Bond dissociation enthalpies of COC(C)(OC)[Si](C)(C)C, calculated (gas phase, 298.15 K, machine-learned potential, ±2 kJ/mol)

{"bond": "C-O", "radicals_formed": "[CH3] + COC(C)([O])[Si](C)(C)C", "bond_dissociation_enthalpy_kj_per_mol": 278.5}
{"bond": "C-O", "radicals_formed": "C[O] + CO[C](C)[Si](C)(C)C", "bond_dissociation_enthalpy_kj_per_mol": 341.6}
{"bond": "C-C", "radicals_formed": "CO[C](OC)[Si](C)(C)C + [CH3]", "bond_dissociation_enthalpy_kj_per_mol": 343.3}
{"bond": "C-Si", "radicals_formed": "CO[C](C)OC + C[Si](C)C", "bond_dissociation_enthalpy_kj_per_mol": 333.4}
{"bond": "C-Si", "radicals_formed": "COC(C)(OC)[Si](C)C + [CH3]", "bond_dissociation_enthalpy_kj_per_mol": 384.9}
{"bond": "C-H", "radicals_formed": "[CH2]OC(C)(OC)[Si](C)(C)C + [H]", "bond_dissociation_enthalpy_kj_per_mol": 397.9}
{"bond": "C-H", "radicals_formed": "[CH2]C(OC)(OC)[Si](C)(C)C + [H]", "bond_dissociation_enthalpy_kj_per_mol": 420.8}
{"bond": "C-H", "radicals_formed": "[CH2][Si](C)(C)C(C)(OC)OC + [H]", "bond_dissociation_enthalpy_kj_per_mol": 421.5}